Electron affinities of radicals (calculated, gas phase, 298.15 K, from a machine-learned potential, ±0.5 kcal/mol)

radical: anion, electron affinity (kcal/mol)
- C=C(C)C1[N]C1CC#N: C=C(C)C1[N-]C1CC#N, 40.7
- C#CCC1NC1[CH]C#N: C#CCC1NC1[CH-]C#N, 40.7
- C=C(C)C1[N]C1SC: C=C(C)C1[N-]C1SC, 41.2
- C=C(C)C1NC1[CH]C#N: C=C(C)C1NC1[CH-]C#N, 41.4
- C#CCC1[N]C1CC#N: C#CCC1[N-]C1CC#N, 42.3
- [C]#CCC1NC1CC#N: [C-]#CCC1NC1CC#N, 80.8